**Bond dissociation enthalpies (computed, isolated molecules, 298.15 K, ±0.02 eV)**

**C=CCOC(C=C)C=O**

{"bond": "C-C", "radicals_formed": "C=C[CH]OCC=C + formyl radical ([CH]=O)", "bond_dissociation_enthalpy_ev": 2.741}
{"bond": "C-O", "radicals_formed": "C=CC[O] + C=C[CH]C=O", "bond_dissociation_enthalpy_ev": 2.826}
{"bond": "C-O", "radicals_formed": "allyl radical ([CH2]C=C) + C=CC([O])C=O", "bond_dissociation_enthalpy_ev": 3.072}
{"bond": "C-H", "radicals_formed": "C=CCO[C](C=C)C=O + hydrogen atom ([H])", "bond_dissociation_enthalpy_ev": 3.263}
{"bond": "C-H", "radicals_formed": "C=C[CH]OC(C=C)C=O + hydrogen atom ([H])", "bond_dissociation_enthalpy_ev": 3.628}
{"bond": "C-C", "radicals_formed": "C=CCO[CH]C=O + vinyl radical ([CH]=C)", "bond_dissociation_enthalpy_ev": 3.644}
{"bond": "C-H", "radicals_formed": "C=CCOC([C]=O)C=C + hydrogen atom ([H])", "bond_dissociation_enthalpy_ev": 3.868}
{"bond": "C-C", "radicals_formed": "vinyl radical ([CH]=C) + [CH2]OC(C=C)C=O", "bond_dissociation_enthalpy_ev": 4.221}
{"bond": "C-H", "radicals_formed": "C=[C]COC(C=C)C=O + hydrogen atom ([H])", "bond_dissociation_enthalpy_ev": 4.731}
{"bond": "C-H", "radicals_formed": "C=[C]C(C=O)OCC=C + hydrogen atom ([H])", "bond_dissociation_enthalpy_ev": 4.796}
{"bond": "C-H", "radicals_formed": "[CH]=CCOC(C=C)C=O + hydrogen atom ([H])", "bond_dissociation_enthalpy_ev": 4.839}
{"bond": "C-H", "radicals_formed": "[CH]=CC(C=O)OCC=C + hydrogen atom ([H])", "bond_dissociation_enthalpy_ev": 4.855}

**C=CCOC(C=C)CC**

{"bond": "C-O", "radicals_formed": "allyl radical ([CH2]C=C) + C=CC([O])CC", "bond_dissociation_enthalpy_ev": 3.111}
{"bond": "C-C", "radicals_formed": "C=C[CH]OCC=C + ethyl radical ([CH2]C)", "bond_dissociation_enthalpy_ev": 3.112}
{"bond": "C-O", "radicals_formed": "C=CC[O] + C=C[CH]CC", "bond_dissociation_enthalpy_ev": 3.191}
{"bond": "C-H", "radicals_formed": "C=C[CH]OC(C=C)CC + hydrogen atom ([H])", "bond_dissociation_enthalpy_ev": 3.478}
{"bond": "C-H", "radicals_formed": "C=CCO[C](C=C)CC + hydrogen atom ([H])", "bond_dissociation_enthalpy_ev": 3.564}
{"bond": "C-C", "radicals_formed": "[CH2]C(C=C)OCC=C + methyl radical ([CH3])", "bond_dissociation_enthalpy_ev": 3.949}
{"bond": "C-C", "radicals_formed": "vinyl radical ([CH]=C) + [CH2]OC(C=C)CC", "bond_dissociation_enthalpy_ev": 4.206}
{"bond": "C-C", "radicals_formed": "C=CCO[CH]CC + vinyl radical ([CH]=C)", "bond_dissociation_enthalpy_ev": 4.221}
{"bond": "C-H", "radicals_formed": "C=CCOC([CH]C)C=C + hydrogen atom ([H])", "bond_dissociation_enthalpy_ev": 4.347}
{"bond": "C-H", "radicals_formed": "[CH2]CC(C=C)OCC=C + hydrogen atom ([H])", "bond_dissociation_enthalpy_ev": 4.397}
{"bond": "C-H", "radicals_formed": "C=[C]C(CC)OCC=C + hydrogen atom ([H])", "bond_dissociation_enthalpy_ev": 4.726}
{"bond": "C-H", "radicals_formed": "C=[C]COC(C=C)CC + hydrogen atom ([H])", "bond_dissociation_enthalpy_ev": 4.745}
{"bond": "C-H", "radicals_formed": "[CH]=CC(CC)OCC=C + hydrogen atom ([H])", "bond_dissociation_enthalpy_ev": 4.824}
{"bond": "C-H", "radicals_formed": "[CH]=CCOC(C=C)CC + hydrogen atom ([H])", "bond_dissociation_enthalpy_ev": 4.850}